Conformers (computed, gas phase, atoms numbered as in the SMILES, hydrogens last, ±0.4 kJ/mol):

C[Si](C)(C)NC(=O)[C@@H]1[C@@H](NCC2CCCCC2)[C@H]1C(N)=O

conformer	shape	energy above the lowest (kJ/mol)
1	C1-Si2-N5-C6 179°; Si2-N5-C6-O7 2°; N5-C6-C8-C9 -154°; C8-C9-N10-C11 -74°; C9-N10-C11-C12 -53°; C11 on C12 equatorial; hydrogen bond N20-H···N10 2.02 Å	0.00
2	C1-Si2-N5-C6 179°; Si2-N5-C6-O7 3°; N5-C6-C8-C9 -154°; C8-C9-N10-C11 157°; C9-N10-C11-C12 57°; C11 on C12 equatorial; hydrogen bond N20-H···N10 2.04 Å	0.62
3	C1-Si2-N5-C6 -58°; Si2-N5-C6-O7 173°; N5-C6-C8-C9 -142°; C8-C9-N10-C11 -80°; C9-N10-C11-C12 177°; C11 on C12 equatorial; hydrogen bond N10-H···O21 2.12 Å	3.80
4	C1-Si2-N5-C6 -62°; Si2-N5-C6-O7 1°; N5-C6-C8-C9 -146°; C8-C9-N10-C11 158°; C9-N10-C11-C12 -169°; C11 on C12 equatorial	9.68
5	C1-Si2-N5-C6 -62°; Si2-N5-C6-O7 0°; N5-C6-C8-C9 53°; C8-C9-N10-C11 -83°; C9-N10-C11-C12 179°; C11 on C12 equatorial; hydrogen bond N20-H···N10 2.05 Å	12.18

C[Si](C)(C)NC(=O)[C@@H]1[C@H](NCC2CCCCC2)[C@@H]1C(N)=O

conformer	shape	energy above the lowest (kJ/mol)
1	C1-Si2-N5-C6 59°; Si2-N5-C6-O7 6°; N5-C6-C8-C9 127°; C8-C9-N10-C11 179°; C9-N10-C11-C12 -175°; C11 on C12 equatorial; hydrogen bond N20-H···N10 1.94 Å	0.00
2	C1-Si2-N5-C6 177°; Si2-N5-C6-O7 6°; N5-C6-C8-C9 128°; C8-C9-N10-C11 174°; C9-N10-C11-C12 -65°; C11 on C12 equatorial; hydrogen bond N10-H···O7 2.27 Å; hydrogen bond N20-H···N10 1.94 Å	4.49
3	C1-Si2-N5-C6 62°; Si2-N5-C6-O7 -1°; N5-C6-C8-C9 -142°; C8-C9-N10-C11 -146°; C9-N10-C11-C12 -65°; C11 on C12 axial; hydrogen bond N10-H···O7 2.10 Å; hydrogen bond N20-H···O7 1.81 Å	19.51
4	C1-Si2-N5-C6 -62°; Si2-N5-C6-O7 1°; N5-C6-C8-C9 -153°; C8-C9-N10-C11 78°; C9-N10-C11-C12 55°; C11 on C12 equatorial; hydrogen bond N20-H···N10 2.14 Å; hydrogen bond N20-H···O7 2.28 Å	21.85

C[Si](C)(C)NC(=O)[C@@H]1[C@H](NCC2CCCCC2)[C@H]1C(N)=O

conformer	shape	energy above the lowest (kJ/mol)
1	C1-Si2-N5-C6 -58°; Si2-N5-C6-O7 -2°; N5-C6-C8-C9 23°; C8-C9-N10-C11 88°; C9-N10-C11-C12 176°; C11 on C12 equatorial; hydrogen bond N5-H···N10 2.04 Å	0.00
2	C1-Si2-N5-C6 -178°; Si2-N5-C6-O7 -6°; N5-C6-C8-C9 -133°; C8-C9-N10-C11 79°; C9-N10-C11-C12 -173°; C11 on C12 axial; hydrogen bond N10-H···O7 2.17 Å	3.04
3	C1-Si2-N5-C6 -58°; Si2-N5-C6-O7 -4°; N5-C6-C8-C9 17°; C8-C9-N10-C11 93°; C9-N10-C11-C12 176°; C11 on C12 equatorial; hydrogen bond N5-H···N10 2.04 Å	9.76
4	C1-Si2-N5-C6 62°; Si2-N5-C6-O7 -3°; N5-C6-C8-C9 18°; C8-C9-N10-C11 -159°; C9-N10-C11-C12 75°; C11 on C12 axial; hydrogen bond N5-H···N10 2.00 Å	19.25
5	C1-Si2-N5-C6 44°; Si2-N5-C6-O7 -173°; N5-C6-C8-C9 145°; C8-C9-N10-C11 -178°; C9-N10-C11-C12 174°; C11 on C12 equatorial; hydrogen bond N10-H···O7 2.25 Å	26.51

C[Si](C)(C)NC(=O)[C@@H]1CC[C@@H]2CC[C@@H](NN)C[C@@H]21

conformer	shape	energy above the lowest (kJ/mol)
1	C1-Si2-N5-C6 179°; Si2-N5-C6-O7 1°; N5-C6-C8-C9 -24°; C13-C14-N15-N16 -73°; C14-N15-N16-H41 88°; C10 on C11 axial; N15 on C14 axial; C8 on C18 equatorial	0.00
2	C1-Si2-N5-C6 -64°; Si2-N5-C6-O7 5°; N5-C6-C8-C9 -166°; C13-C14-N15-N16 -62°; C14-N15-N16-H41 -85°; C10 on C11 axial; N15 on C14 axial; C8 on C18 equatorial	0.73
3	C1-Si2-N5-C6 176°; Si2-N5-C6-O7 6°; N5-C6-C8-C9 -169°; C13-C14-N15-N16 -180°; C14-N15-N16-H41 -88°; C10 on C11 axial; N15 on C14 axial; C8 on C18 equatorial	2.68
4	C1-Si2-N5-C6 60°; Si2-N5-C6-O7 2°; N5-C6-C8-C9 -29°; C13-C14-N15-N16 178°; C14-N15-N16-H41 82°; C10 on C11 axial; N15 on C14 axial; C8 on C18 equatorial	5.14
5	C1-Si2-N5-C6 -63°; Si2-N5-C6-O7 0°; N5-C6-C8-C9 -26°; C13-C14-N15-N16 -59°; C14-N15-N16-H41 -85°; C10 on C11 axial; N15 on C14 axial; C8 on C18 equatorial	9.28

C[Si](C)(C)NC(=O)[C@@H]1CC[C@@H]2CC[C@@H](NN)C[C@H]21

conformer	shape	energy above the lowest (kJ/mol)
1	C1-Si2-N5-C6 177°; Si2-N5-C6-O7 4°; N5-C6-C8-C9 -154°; C13-C14-N15-N16 -168°; C14-N15-N16-H41 -156°; C10 on C11 equatorial; N15 on C14 equatorial; C8 on C18 equatorial	0.00
2	C1-Si2-N5-C6 175°; Si2-N5-C6-O7 8°; N5-C6-C8-C9 -154°; C13-C14-N15-N16 -168°; C14-N15-N16-H41 86°; C10 on C11 equatorial; N15 on C14 equatorial; C8 on C18 equatorial	0.07
3	C1-Si2-N5-C6 178°; Si2-N5-C6-O7 3°; N5-C6-C8-C9 -149°; C13-C14-N15-N16 -60°; C14-N15-N16-H41 90°; C10 on C11 equatorial; N15 on C14 equatorial; C8 on C18 equatorial	2.72
4	C1-Si2-N5-C6 -178°; Si2-N5-C6-O7 -3°; N5-C6-C8-C9 50°; C13-C14-N15-N16 -167°; C14-N15-N16-H41 30°; C10 on C11 equatorial; N15 on C14 equatorial; C8 on C18 equatorial	4.55
5	C1-Si2-N5-C6 62°; Si2-N5-C6-O7 1°; N5-C6-C8-C9 104°; C13-C14-N15-N16 -60°; C14-N15-N16-H41 90°; C10 on C11 equatorial; N15 on C14 equatorial; C8 on C18 equatorial	9.58

C[Si](C)(C)NC(=O)[C@@H]1CC[C@@H]2CC[C@H](NN)C[C@@H]21

conformer	shape	energy above the lowest (kJ/mol)
1	C1-Si2-N5-C6 -65°; Si2-N5-C6-O7 7°; N5-C6-C8-C9 -168°; C13-C14-N15-N16 178°; C14-N15-N16-H41 89°; C10 on C11 axial; N15 on C14 equatorial; C8 on C18 equatorial	0.00
2	C1-Si2-N5-C6 56°; Si2-N5-C6-O7 9°; N5-C6-C8-C9 -172°; C13-C14-N15-N16 168°; C14-N15-N16-H41 152°; C10 on C11 axial; N15 on C14 equatorial; C8 on C18 equatorial	1.79
3	C1-Si2-N5-C6 -63°; Si2-N5-C6-O7 5°; N5-C6-C8-C9 -166°; C13-C14-N15-N16 72°; C14-N15-N16-H41 88°; C10 on C11 axial; N15 on C14 equatorial; C8 on C18 equatorial	2.03
4	C1-Si2-N5-C6 40°; Si2-N5-C6-O7 172°; N5-C6-C8-C9 -167°; C13-C14-N15-N16 169°; C14-N15-N16-H41 -30°; C10 on C11 axial; N15 on C14 equatorial; C8 on C18 equatorial	13.98
5	C1-Si2-N5-C6 177°; Si2-N5-C6-O7 5°; N5-C6-C8-C9 -166°; C13-C14-N15-N16 74°; C14-N15-N16-H41 85°	15.33